# Computed conformers (gas phase, atoms numbered as in the SMILES, hydrogens last, ±0.4 kJ/mol)

## CS[C@@H]1C[C@H](S)CO1

conformer: shape | relative energy (kJ/mol)
1: C1-S2-C3-C4 180°; C4-C5-S6-H16 -57° | 0.0
2: C1-S2-C3-C4 -178°; C4-C5-S6-H16 175° | 1.4
3: C1-S2-C3-C4 179°; C4-C5-S6-H16 -53° | 5.7
4: C1-S2-C3-C4 65°; C4-C5-S6-H16 -57° | 9.7
5: C1-S2-C3-C4 62°; C4-C5-S6-H16 -65° | 11.5

18
CS[C@@H]1C[C@H](S)CO1 conformer 1, 0.0 kJ/mol
C 0.339 1.969 2.251
S 0.881 0.360 1.655
C -0.565 -0.056 0.647
C -0.334 -1.435 0.001
C -0.326 -1.124 -1.503
S 0.778 -2.129 -2.516
C -0.034 0.369 -1.524
O -0.768 0.864 -0.414
H 1.150 2.383 2.845
H 0.132 2.626 1.411
H -0.546 1.870 2.876
H -1.452 -0.003 1.275
H -1.111 -2.146 0.269
H 0.624 -1.852 0.309
H -1.316 -1.295 -1.926
H 1.898 -1.829 -1.847
H 1.037 0.552 -1.392
H -0.385 0.874 -2.419

18
CS[C@@H]1C[C@H](S)CO1 conformer 2, 1.4 kJ/mol
C -3.028 0.067 -0.717
S -1.916 -0.084 0.691
C -0.458 -0.702 -0.182
C 0.665 -0.958 0.842
C 1.798 -0.048 0.355
S 2.745 0.583 1.760
C 1.031 1.000 -0.436
O 0.052 0.231 -1.122
H -3.224 -0.908 -1.158
H -3.960 0.483 -0.345
H -2.601 0.735 -1.459
H -0.743 -1.587 -0.747
H 0.345 -0.665 1.844
H 0.959 -2.004 0.872
H 2.461 -0.597 -0.310
H 3.688 1.212 1.049
H 0.561 1.718 0.242
H 1.626 1.524 -1.179

18
CS[C@@H]1C[C@H](S)CO1 conformer 3, 5.7 kJ/mol
C -1.187 -1.449 2.223
S -0.188 -1.745 0.755
C -0.687 -0.287 -0.190
C 0.042 -0.237 -1.540
C 1.115 0.832 -1.319
S 2.680 0.188 -0.662
C 0.393 1.765 -0.360
O -0.351 0.909 0.504
H -2.247 -1.475 1.976
H -0.966 -2.246 2.929
H -0.927 -0.491 2.663
H -1.771 -0.328 -0.304
H 0.453 -1.198 -1.836
H -0.652 0.099 -2.311
H 1.387 1.334 -2.245
H 2.136 -0.457 0.380
H -0.291 2.418 -0.915
H 1.059 2.367 0.250

18
CS[C@@H]1C[C@H](S)CO1 conformer 4, 9.7 kJ/mol
C 1.773 -0.287 1.734
S 1.847 1.349 0.989
C 0.651 1.137 -0.345
C -0.796 0.909 0.096
C -1.335 0.015 -1.013
S -2.844 -0.902 -0.650
C -0.116 -0.844 -1.304
O 0.993 0.043 -1.199
H 2.561 -0.320 2.482
H 0.819 -0.474 2.224
H 1.969 -1.043 0.978
H 0.742 2.061 -0.921
H -1.339 1.842 0.213
H -0.831 0.372 1.045
H -1.577 0.611 -1.894
H -2.365 -1.542 0.425
H -0.115 -1.280 -2.299
H -0.038 -1.647 -0.562

## Nc1cc(O)no1

1: H8-N1-C2-C3 -160°; C3-C4-O5-H11 180° | 0.0
2: H8-N1-C2-C3 -161°; C3-C4-O5-H11 0° | 16.0

11
Nc1cc(O)no1 conformer 1, 0.0 kJ/mol
N -1.423 -1.355 -0.948
C -0.602 -0.423 -0.367
C 0.605 -0.504 0.254
C 0.808 0.831 0.678
O 1.884 1.258 1.355
N -0.159 1.645 0.354
O -1.084 0.823 -0.333
H -2.090 -0.962 -1.592
H -0.945 -2.157 -1.319
H 1.238 -1.357 0.403
H 1.768 2.201 1.515

11
Nc1cc(O)no1 conformer 2, 16.0 kJ/mol
N -2.021 0.273 -0.662
C -0.676 0.158 -0.423
C 0.052 -0.157 0.683
C 1.385 0.007 0.221
O 2.525 -0.170 0.912
N 1.471 0.377 -1.027
O 0.120 0.472 -1.445
H -2.263 0.227 -1.638
H -2.601 -0.310 -0.085
H -0.296 -0.437 1.659
H 2.304 -0.440 1.804

## C[C@@H](c1ccc(NN)s1)[C@H](CO)[C@@H](S)C1CCCCC1

1: C1-C2-C3-C4 17°; C5-C6-N7-N8 149°; C6-N7-N8-H28 87°; C1-C2-C10-C11 66°; C2-C10-C11-O12 61°; C13 on C15 equatorial | 0.0
2: C1-C2-C3-C4 52°; C5-C6-N7-N8 22°; C6-N7-N8-H28 33°; C1-C2-C10-C11 -179°; C2-C10-C11-O12 -62°; C13 on C15 equatorial | 0.9
3: C1-C2-C3-C4 -122°; C5-C6-N7-N8 140°; C6-N7-N8-H28 89°; C1-C2-C10-C11 -170°; C2-C10-C11-O12 173°; C13 on C15 equatorial | 6.1
4: C1-C2-C3-C4 71°; C5-C6-N7-N8 143°; C6-N7-N8-H28 88°; C1-C2-C10-C11 177°; C2-C10-C11-O12 147°; C13 on C15 equatorial | 12.2
5: C1-C2-C3-C4 56°; C5-C6-N7-N8 19°; C6-N7-N8-H28 34°; C1-C2-C10-C11 -63°; C2-C10-C11-O12 168°; C13 on C15 equatorial | 12.3

## CC(=O)O[C@@H]1CC[C@@H](CC#N)C1=O

1: C1-C2-O4-C5 178°; C2-O4-C5-C6 72°; C7-C8-C9-C10 52° | 0.0
2: C1-C2-O4-C5 179°; C2-O4-C5-C6 73°; C7-C8-C9-C10 -62° | 1.2
3: C1-C2-O4-C5 -179°; C2-O4-C5-C6 -84°; C7-C8-C9-C10 -64° | 6.5
4: C1-C2-O4-C5 -175°; C2-O4-C5-C6 -149°; C7-C8-C9-C10 -62° | 6.5
5: C1-C2-O4-C5 -179°; C2-O4-C5-C6 -82°; C7-C8-C9-C10 54° | 6.9

## CC(=O)COC(=O)NCOC(C)=O

1: C1-C2-C4-O5 4°; C2-C4-O5-C6 79°; C4-O5-C6-O7 -2°; O5-C6-N8-C9 -172°; C6-N8-C9-O10 86° | 0.0
2: C1-C2-C4-O5 0°; C2-C4-O5-C6 81°; C4-O5-C6-O7 -1°; O5-C6-N8-C9 -170°; C6-N8-C9-O10 85° | 0.0
3: C1-C2-C4-O5 -172°; C2-C4-O5-C6 70°; C4-O5-C6-O7 12°; O5-C6-N8-C9 21°; C6-N8-C9-O10 63° | 2.6
4: C1-C2-C4-O5 -7°; C2-C4-O5-C6 84°; C4-O5-C6-O7 3°; O5-C6-N8-C9 16°; C6-N8-C9-O10 73° | 4.3
5: C1-C2-C4-O5 178°; C2-C4-O5-C6 177°; C4-O5-C6-O7 -1°; O5-C6-N8-C9 170°; C6-N8-C9-O10 -86° | 8.9

## O=C(O)CCC(=O)C(O)O

1: O1-C2-O3-H11 1°; O1-C2-C4-C5 6°; C2-C4-C5-C6 -62°; C4-C5-C6-O7 -38°; C5-C6-C8-O9 -178°; hydrogen bond O9-H···O7 2.00 Å; hydrogen bond O10-H···O1 2.11 Å | 0.0
2: O1-C2-O3-H11 0°; O1-C2-C4-C5 -4°; C2-C4-C5-C6 177°; C4-C5-C6-O7 -1°; C5-C6-C8-O9 -64°; hydrogen bond O10-H···O7 2.05 Å | 8.0
3: O1-C2-O3-H11 -1°; O1-C2-C4-C5 75°; C2-C4-C5-C6 -46°; C4-C5-C6-O7 106°; C5-C6-C8-O9 57°; hydrogen bond O9-H···O1 2.05 Å; hydrogen bond O10-H···O7 2.00 Å | 12.2
4: O1-C2-O3-H11 -1°; O1-C2-C4-C5 156°; C2-C4-C5-C6 -61°; C4-C5-C6-O7 -1°; C5-C6-C8-O9 -61°; hydrogen bond O10-H···O7 1.99 Å | 13.5

18
O=C(O)CCC(=O)C(O)O conformer 1, 0.0 kJ/mol
O 0.164 -1.111 -1.434
C -0.874 -0.526 -1.628
O -1.755 -0.913 -2.560
C -1.344 0.689 -0.877
C -0.271 1.198 0.070
C 0.068 0.153 1.105
O -0.776 -0.566 1.593
C 1.539 -0.014 1.506
O 1.653 -1.049 2.421
O 2.320 -0.196 0.360
H -1.392 -1.704 -2.978
H -1.639 1.447 -1.600
H -2.241 0.401 -0.329
H 0.630 1.483 -0.467
H -0.638 2.077 0.603
H 1.906 0.910 1.959
H 0.781 -1.462 2.477
H 1.869 -0.817 -0.223

18
O=C(O)CCC(=O)C(O)O conformer 2, 8.0 kJ/mol
O -0.994 -2.975 0.326
C 0.028 -2.606 0.843
O 0.836 -3.435 1.531
C 0.566 -1.205 0.826
C -0.289 -0.283 -0.017
C 0.199 1.133 0.010
O 1.159 1.505 0.646
C -0.555 2.153 -0.851
O -0.337 1.712 -2.173
O -0.083 3.429 -0.620
H 0.420 -4.306 1.505
H 0.628 -0.855 1.857
H 1.593 -1.232 0.465
H -1.329 -0.294 0.317
H -0.320 -0.604 -1.059
H -1.624 2.146 -0.621
H -0.693 2.386 -2.758
H 0.795 3.330 -0.226

18
O=C(O)CCC(=O)C(O)O conformer 3, 12.2 kJ/mol
O 0.998 -1.506 -0.832
C 1.388 -1.179 0.264
O 1.901 -2.056 1.136
C 1.322 0.223 0.802
C -0.119 0.588 1.208
C -1.161 0.206 0.181
O -1.899 -0.740 0.355
C -1.266 1.021 -1.117
O -0.031 1.022 -1.777
O -2.300 0.525 -1.891
H 1.867 -2.923 0.712
H 1.973 0.319 1.666
H 1.657 0.889 0.012
H -0.158 1.665 1.374
H -0.387 0.079 2.131
H -1.463 2.068 -0.878
H 0.259 0.104 -1.869
H -2.581 -0.303 -1.477

18
O=C(O)CCC(=O)C(O)O conformer 4, 13.5 kJ/mol
O 1.553 -2.659 1.428
C 1.443 -1.648 0.792
O 1.863 -0.448 1.253
C 0.890 -1.568 -0.607
C 0.324 -0.215 -0.996
C -0.826 0.202 -0.127
O -1.263 -0.487 0.770
C -1.440 1.587 -0.378
O -0.453 2.567 -0.160
O -2.542 1.760 0.437
H 2.214 -0.613 2.137
H 1.708 -1.830 -1.279
H 0.141 -2.352 -0.687
H -0.036 -0.237 -2.028
H 1.075 0.574 -0.954
H -1.723 1.693 -1.426
H -0.373 2.678 0.792
H -2.557 0.997 1.034